Calculated isomers (gas phase, 298.15 K):

**C16H23N3OS2 (±0.3 kcal/mol)**

isomer: relative enthalpy (kcal/mol)
C#C[C@@H]1S[C@H]2CCCN[C@@]2(O[C@@](C)(C(C)C)n2ccnc2)S1: 0.0
C#C[C@@H]1S[C@@H]2CCCN[C@]2(O[C@@](C)(C(C)C)n2ccnc2)S1: 0.1
C#C[C@@H]1S[C@@H]2CCCN[C@]2(O[C@](C)(C(C)C)n2ccnc2)S1: 4.2
C#C[C@@H]1S[C@@H]2CCCN[C@@]2(O[C@@](C)(C(C)C)n2ccnc2)S1: 7.4

**C8H11NOSi (±0.2 kcal/mol)**

O/N=C(\C[SiH3])c1ccccc1: 0.0
O/N=C(/C[SiH3])c1ccccc1: 3.4

**C10H9ClO2 (±0.6 kcal/mol)**

CC(=O)c1ccc(Cl)cc1C(C)=O: 0.0
CC(=O)c1cccc(Cl)c1C(C)=O: 0.8
O=CCC(=O)Cc1ccc(Cl)cc1: 7.4
C=CC(=O)OCc1ccc(Cl)cc1: 7.5
O=C/C=C/[C@@H](O)c1ccc(Cl)cc1: 19.8
C#CC(O)(O)Cc1ccc(Cl)cc1: 37.4